# Enthalpies of isomers (computed, gas phase, 298.15 K)

## C5H4BrNO2 (±0.008 eV)

isomer: relative enthalpy (eV)
N#CCOC(=O)/C=C/Br: 0.000
N#CCOC(=O)/C=C\Br: 0.111

## C9H18O2SSi (±0.01 eV)

C[Si](C)(C)/C(=C\S(C)(=O)=O)C1CC1: 0.000
C[Si](C)(C)/C(=C/S(C)(=O)=O)C1CC1: 0.095

## C12H19ClN4O2S (±0.013 eV)

CS(=O)(=O)c1nnc(Cl)n1CC[C@@]12C[C@@H]1CCCCN2: 0.000
CS(=O)(=O)c1nnc(Cl)n1CC[C@@]12C[C@H]1CCCCN2: 0.695

## C4H10O2S2Si (±0.018 eV)

CC(=O)OCSSC[SiH3]: 0.375
O=C(O)CCSSC[SiH3]: 0.000

## C5H8F3NO2 (±0.02 eV)

C[C@@H](N)C(=O)OCC(F)(F)F: 0.509
CCOC(=O)[C@@H](N)C(F)(F)F: 0.494
ON1CCO[C@@H](C(F)(F)F)C1: 2.705
CC(C)N(C(=O)O)C(F)(F)F: 0.000
O[C@@H]1CN(C(F)(F)F)CCO1: 1.041

## C12H16ClN3O2S (±0.04 eV)

CC[C@@]1(/C=N/O)C[C@@H]1COc1ccc(SCCl)nn1: 4.745
NCNc1c([C@@H](O)C=O)cc(CN)c2c1[C@H](Cl)CS2: 1.343
CC(=O)Nc1c(C(C)(C)C)cnc(Cl)c1SC(N)=O: 0.000